Tautomers (computed, isolated molecules, 298.15 K, ±2 kJ/mol)

tautomer A: tautomer B | ΔH (A to B) (kJ/mol) | ΔG (A to B) (kJ/mol)
CC(=O)N=c1nc[nH]c(C(N)=O)n1: CC(=O)Nc1ncnc(C(N)=O)n1 | -68 | -65
CC(=O)N=c1nc(C(N)=O)nc[nH]1: CC(=O)Nc1ncnc(C(N)=O)n1 | -50 | -50
CC(=O)N=c1ncnc(C(N)=O)[nH]1: CC(=O)Nc1ncnc(C(N)=O)n1 | -38 | -38
C=C(O)Nc1ncnc(C(N)=O)n1: CC(=O)Nc1ncnc(C(N)=O)n1 | -70 | -73
OC(=NC1CCNCN1)Nc1cccc2ocnc12: O=C(Nc1cccc2ocnc12)NC1CCNCN1 | -42 | -46
OC(=Nc1cccc2ocnc12)NC1CCNCN1: O=C(Nc1cccc2ocnc12)NC1CCNCN1 | -39 | -42
O=C1Cc2ccc(C(F)(F)F)cc2O1: Oc1cc2ccc(C(F)(F)F)cc2o1 | 51 | 51
C#CC1CCCC1C(=N)O: C#CC1CCCC1C(N)=O | -54 | -55
C#CC1CCCC1=C(N)O: C#CC1CCCC1C(N)=O | -90 | -90
CC(=O)OC=C(O)C=CCS(C)(=O)=O: CC(=O)OCC(=O)C=CCS(C)(=O)=O | -29 | -25
C=C(O)OCC(=O)C=CCS(C)(=O)=O: CC(=O)OCC(=O)C=CCS(C)(=O)=O | -121 | -121
C=C(O)OC=C(O)C=CCS(C)(=O)=O: CC(=O)OCC(=O)C=CCS(C)(=O)=O | -139 | -138